# Geometry and vibrations, computed (isolated molecules, Å, at the energy minimum)

## COCO/C=C\[SiH3], C4H10O2Si

17
C4H10O2Si
H -0.93 1.91 1.57
C -1.53 -1.26 -0.59
C 1.65 1.74 -0.41
H -2.03 0.74 -0.01
O 0.40 2.17 0.10
H 0.74 1.39 1.97
H -0.19 -3.19 0.87
O -0.28 0.08 0.87
H -2.42 -1.35 -1.19
C -1.35 -0.10 0.05
Si -0.29 -2.63 -0.50
C -0.02 1.43 1.20
H 1.05 -2.15 -0.90
H 2.41 1.77 0.38
H 1.58 0.73 -0.80
H 1.91 2.43 -1.20
H -0.70 -3.71 -1.42

Vibrational wavenumbers, cm⁻¹: 33, 68, 85, 125, 138, 210, 290, 338, 424, 527, 618, 677, 693, 748, 791, 948, 953, 958, 965, 970, 990, 1095, 1139, 1186, 1198, 1217, 1270, 1342, 1390, 1439, 1482, 1500, 1516, 1523, 1662, 2243, 2250, 2253, 3020, 3044, 3096, 3109, 3146, 3159, 3192
Zero-point energy: 353 kJ/mol
Entropy at 298.15 K (vibrations below 60 cm^-1 counted as 60): 401.8 J/(mol K)
Rotational constants (GHz): 4.180, 1.065, 0.963

## C#CC/C(C)=C\[SiH3], C6H10Si

17
C6H10Si
H 0.82 -1.43 0.05
C 1.03 -0.40 0.34
H -2.48 -1.69 -2.43
C 0.05 0.55 -0.33
H 1.31 2.28 -0.41
H -0.21 -2.37 -2.06
H -1.76 -2.39 -0.25
C 0.31 2.01 -0.07
H -1.59 0.88 -1.54
C -0.95 0.12 -1.10
Si -1.37 -1.66 -1.47
H 0.27 2.22 1.00
H -0.41 2.63 -0.58
H 0.96 -0.10 4.05
C 0.98 -0.18 3.00
H 2.04 -0.17 -0.02
C 1.01 -0.29 1.80

Vibrational wavenumbers, cm⁻¹: 25, 34, 140, 145, 176, 200, 318, 343, 405, 420, 550, 637, 644, 655, 671, 787, 826, 862, 929, 952, 964, 971, 975, 1055, 1065, 1157, 1247, 1315, 1351, 1415, 1470, 1488, 1493, 1674, 2176, 2236, 2244, 2259, 3031, 3032, 3087, 3096, 3125, 3136, 3466
Zero-point energy: 348 kJ/mol
Entropy at 298.15 K (vibrations below 60 cm^-1 counted as 60): 400.0 J/(mol K)
Rotational constants (GHz): 3.188, 1.263, 0.988